## Calculated effects of one substituent (isolated molecules, 298.15 K, from a machine-learned potential, ±2 kJ/mol)

### Bond dissociation enthalpy

substituent,molecule,product,bond dissociation enthalpy (kJ/mol)
vinyl,C=Cc1ccc2nc(Cl)[nH]c2c1,C=Cc1ccc2c(c1)[N]C(Cl)=N2 + [H],394.7
H,Clc1nc2ccccc2[nH]1,ClC1=Nc2ccccc2[N]1 + [H],409.9
methoxycarbonyl,COC(=O)c1ccc2nc(Cl)[nH]c2c1,COC(=O)c1ccc2c(c1)[N]C(Cl)=N2 + [H],414.4
trifluoromethyl,FC(F)(F)c1ccc2nc(Cl)[nH]c2c1,FC(F)(F)c1ccc2c(c1)[N]C(Cl)=N2 + [H],416.8
formyl,O=Cc1ccc2nc(Cl)[nH]c2c1,O=Cc1ccc2c(c1)[N]C(Cl)=N2 + [H],415.6
carbamoyl,NC(=O)c1ccc2nc(Cl)[nH]c2c1,NC(=O)c1ccc2c(c1)[N]C(Cl)=N2 + [H],414.1
dimethylamino,CN(C)c1ccc2nc(Cl)[nH]c2c1,CN(C)c1ccc2c(c1)[N]C(Cl)=N2 + [H],359.9
fluoro,Fc1ccc2nc(Cl)[nH]c2c1,Fc1ccc2c(c1)[N]C(Cl)=N2 + [H],402.9
tert-butyl,CC(C)(C)c1ccc2nc(Cl)[nH]c2c1,CC(C)(C)c1ccc2c(c1)[N]C(Cl)=N2 + [H],404.3
ethyl,CCc1ccc2nc(Cl)[nH]c2c1,CCc1ccc2c(c1)[N]C(Cl)=N2 + [H],401.6
aminomethyl,NCc1ccc2nc(Cl)[nH]c2c1,NCc1ccc2c(c1)[N]C(Cl)=N2 + [H],403.9
amino,Nc1ccc2nc(Cl)[nH]c2c1,Nc1ccc2c(c1)[N]C(Cl)=N2 + [H],370.1

substituent,molecule,product,bond dissociation enthalpy (kJ/mol)
H,C=C(C)C(C)OC(C)=O,C=C(C)[CH]C + CC([O])=O,319.5
isopropyl,C=C(C)C(CC(C)C)OC(C)=O,C=C(C)[CH]CC(C)C + CC([O])=O,321.7
methoxycarbonyl,C=C(C)C(CC(=O)OC)OC(C)=O,C=C(C)[CH]CC(=O)OC + CC([O])=O,319.3
dihydroxyboryl,C=C(C)C(CB(O)O)OC(C)=O,C=C(C)[CH]CB(O)O + CC([O])=O,324.0
carboxy,C=C(C)C(CC(=O)O)OC(C)=O,C=C(C)[CH]CC(=O)O + CC([O])=O,318.4
nitro,C=C(C)C(C[N+](=O)[O-])OC(C)=O,C=C(C)[CH]C[N+](=O)[O-] + CC([O])=O,316.7

### Proton affinity

substituent,molecule,product,proton affinity (kJ/mol)
trifluoromethyl,C#Cc1cccc(OCC(F)(F)F)c1,C#Cc1cccc([OH+]CC(F)(F)F)c1,739.5
ethynyl,C#CCOc1cccc(C#C)c1,C#CC[OH+]c1cccc(C#C)c1,779.4
methoxycarbonyl,C#Cc1cccc(OCC(=O)OC)c1,C#Cc1cccc([OH+]CC(=O)OC)c1,817.3
acetoxy,C#Cc1cccc(OCOC(C)=O)c1,C#Cc1cccc([OH+]COC(C)=O)c1,808.7
benzyl,C#Cc1cccc(OCCc2ccccc2)c1,C#Cc1cccc([OH+]CCc2ccccc2)c1,830.4
methoxy,C#Cc1cccc(OCOC)c1,C#Cc1cccc([OH+]COC)c1,796.3
isopropyl,C#Cc1cccc(OCC(C)C)c1,C#Cc1cccc([OH+]CC(C)C)c1,804.2
carboxy,C#Cc1cccc(OCC(=O)O)c1,C#Cc1cccc([OH+]CC(=O)O)c1,800.0
cyclopropyl,C#Cc1cccc(OCC2CC2)c1,C#Cc1cccc([OH+]CC2CC2)c1,812.7
phenyl,C#Cc1cccc(OCc2ccccc2)c1,C#Cc1cccc([OH+]Cc2ccccc2)c1,813.6
hydroxy,C#Cc1cccc(OCO)c1,C#Cc1cccc([OH+]CO)c1,783.7
tert-butyl,C#Cc1cccc(OCC(C)(C)C)c1,C#Cc1cccc([OH+]CC(C)(C)C)c1,806.4